# Calculated electron affinities of radicals (gas phase, 298.15 K, ±0.5 kcal/mol)

radical,anion,electron affinity (kcal/mol)
CN(CC[NH])C(=O)Cc1ccccc1,CN(CC[NH-])C(=O)Cc1ccccc1,31.4
C=CCNC(=O)[CH]C,C=CCNC(=O)[CH-]C,32.2
NCCC(=O)[CH]S,NCCC(=O)[CH-]S,43.7
CN(CCN)C(=O)[CH]c1ccccc1,CN(CCN)C(=O)[CH-]c1ccccc1,45.9
CSc1cccc(C(C)(C)C)c1[NH],CSc1cccc(C(C)(C)C)c1[NH-],46.2
O=C(O)[C]1CCN(C(=O)O)C1,O=C(O)[C-]1CCN(C(=O)O)C1,46.4
NC[CH]C(=O)CS,NC[CH-]C(=O)CS,51.9
Cc1ccc([CH]C(=O)CC(N)=O)cc1,Cc1ccc([CH-]C(=O)CC(N)=O)cc1,52.1
CC(Cl)C[O],CC(Cl)C[O-],53.1
NCCC(=O)C[S],NCCC(=O)C[S-],58.8
C=CC[N]C(=O)CC,C=CC[N-]C(=O)CC,64.1
Cc1ccc(CC(=O)[CH]C(N)=O)cc1,Cc1ccc(CC(=O)[CH-]C(N)=O)cc1,67.0
Cc1ccc(CC(=O)CC([NH])=O)cc1,Cc1ccc(CC(=O)CC([NH-])=O)cc1,76.0
[O]C(=O)C1CCN(C(=O)O)C1,O=C([O-])C1CCN(C(=O)O)C1,87.8
[O]C(=O)N1CCC(C(=O)O)C1,O=C(O)C1CCN(C(=O)[O-])C1,88.8